Calculated bonds broken and formed (isolated molecules, 298.15 K, bond dissociation enthalpies in kcal/mol, ±0.5 kcal/mol)

BrC1CN(c2ccccc2)CCO1 + hydrogen fluoride (F) -> fluorobenzene (Fc1ccccc1) + BrC1CNCCO1: ΔH 8.8 kcal/mol
  broken: C-N in BrC1CN(c2ccccc2)CCO1 96.3, F-H in hydrogen fluoride (F) 136.3
  formed: C-F in fluorobenzene (Fc1ccccc1) 126.6, N-H in BrC1CNCCO1 97.2

CCCC=N + methane (C) -> butane (CCCC) + C=N: ΔH 8.5 kcal/mol
  broken: C-C in CCCC=N 89.1, C-H in methane (C) 104.7
  formed: C-C in butane (CCCC) 89.4, C-H in C=N 95.9

Cc1ccncc1CO + chlorine (ClCl) -> hydrogen chloride (Cl) + Cc1ccncc1C(O)Cl: ΔH -31.9 kcal/mol
  broken: H-C in Cc1ccncc1CO 83.9, Cl-Cl in chlorine (ClCl) 57.8
  formed: H-Cl in hydrogen chloride (Cl) 103.0, C-Cl in Cc1ccncc1C(O)Cl 70.6